## Acidities, calculated (gas phase, 298.15 K, from a machine-learned potential, ±2 kJ/mol)

### CP(C)(=O)CCCC(N)=O

ion formed	atom	deprotonation enthalpy (kJ/mol)
CP(C)(=O)CCCC([NH-])=O	N	1492.6
CP(C)(=O)CC[CH-]C(N)=O	C	1549.3

### CP(C)(=O)CCC[N+](=O)[O-]

ion formed	atom	deprotonation enthalpy (kJ/mol)
CP(C)(=O)CC[CH-][N+](=O)[O-]	C	1440.2

### CP(C)CCCC=O

ion formed	atom	deprotonation enthalpy (kJ/mol)
CP(C)CC[CH-]C=O	C	1508.6

### CP(C)CCCS(C)=O

ion formed	atom	deprotonation enthalpy (kJ/mol)
[CH2-]S(=O)CCCP(C)C	C	1561.6
CP(C)CC[CH-]S(C)=O	C	1567.1

### CS(=O)(=O)CCCC(=O)OO

ion formed	atom	deprotonation enthalpy (kJ/mol)
CS(=O)(=O)CCCC(=O)O[O-]	O	1442.4
CS(=O)(=O)CC[CH-]C(=O)OO	C	1446.7
[CH2-]S(=O)(=O)CCCC(=O)OO	C	1482.2
CS(=O)(=O)[CH-]CCC(=O)OO	C	1496.2

### CS(=O)(=O)CCCC1CC1

ion formed	atom	deprotonation enthalpy (kJ/mol)
[CH2-]S(=O)(=O)CCCC1CC1	C	1532.6
CS(=O)(=O)[CH-]CCC1CC1	C	1539.7

### CS(=O)(=O)CCCC=[N+]=[N-]

ion formed	atom	deprotonation enthalpy (kJ/mol)
CS(=O)(=O)[CH-]CCC=[N+]=[N-]	C	1515.4
[CH2-]S(=O)(=O)CCCC=[N+]=[N-]	C	1520.1

### CS(=O)(=O)CCCCC#N

ion formed	atom	deprotonation enthalpy (kJ/mol)
CS(=O)(=O)[CH-]CCCC#N	C	1498.3
[CH2-]S(=O)(=O)CCCCC#N	C	1504.6
CS(=O)(=O)CCC[CH-]C#N	C	1515.1

### CS(=O)(=O)CCCCCl

ion formed	atom	deprotonation enthalpy (kJ/mol)
[CH2-]S(=O)(=O)CCCCCl	C	1516.6
CS(=O)(=O)[CH-]CCCCl	C	1518.8

### CS(=O)(=O)CCCCO

ion formed	atom	deprotonation enthalpy (kJ/mol)
CS(=O)(=O)CCCC[O-]	O	1505.1
CS(=O)(=O)[CH-]CCCO	C	1506.2
[CH2-]S(=O)(=O)CCCCO	C	1511.2